Calculated reaction enthalpies from bond strengths (isolated molecules, 298.15 K, bond dissociation enthalpies in kJ/mol, ±2 kJ/mol):

C=C(C(F)F)C1CO1 + chloromethane, CCl → isopropenyloxirane, C=C(C)C1CO1 + FC(F)Cl: ΔH -2.4 kJ/mol
  broken: C-C in C=C(C(F)F)C1CO1 429.1, C-Cl in chloromethane, CCl 349.7
  formed: C-C in isopropenyloxirane, C=C(C)C1CO1 420.3, C-Cl in FC(F)Cl 360.9

CC(CO)CCBr + water, O → CC(CCBr)C(O)O + hydrogen, [H][H]: ΔH 43.1 kJ/mol
  broken: C-H in CC(CO)CCBr 399.0, O-H in water, O 496.4
  formed: C-O in CC(CCBr)C(O)O 416.9, H-H in hydrogen, [H][H] 435.4

N#CCN=CCCN + chloromethane, CCl → CN=CCCN + N#CCCl: ΔH 14.1 kJ/mol
  broken: N-C in N#CCN=CCCN 274.4, C-Cl in chloromethane, CCl 349.7
  formed: N-C in CN=CCCN 312.7, C-Cl in N#CCCl 297.3